Calculated geometry (isolated molecules, Å, at the energy minimum)

22
C12H9Cl
H 2.24 -3.55 1.69
H -1.40 -3.28 3.95
H -2.60 1.60 0.82
H -0.96 3.35 -2.71
C -0.87 2.65 -1.90
H 2.27 0.25 -1.38
C 1.27 -2.21 0.43
C 1.35 -2.98 1.50
C 1.57 0.03 -0.58
C 0.25 1.83 -1.77
H -0.61 0.14 1.03
H 0.79 -1.81 -1.54
H 2.08 0.25 0.36
C 0.28 -3.08 2.44
Cl -3.28 3.56 -1.11
C 0.36 0.92 -0.72
C -0.68 0.85 0.21
C -1.80 1.66 0.10
C -0.61 -3.19 3.25
H 1.04 1.90 -2.50
C -1.88 2.55 -0.96
C 1.19 -1.42 -0.61
SMILES: C#CC=C=CCc1ccc(Cl)cc1